Conformers of O=C[C@H]1CC(=O)N(C(F)(F)F)C1 (computed, isolated molecules, atoms numbered as in the SMILES, hydrogens last, from a machine-learned potential, ±0.4 kJ/mol)

conformer	shape	ΔE (kJ/mol)
1	O1-C2-C3-C4 -128°; C5-N7-C8-F9 175°	0.00
2	O1-C2-C3-C4 -118°; C5-N7-C8-F9 -57°	1.03
3	O1-C2-C3-C4 120°; C5-N7-C8-F9 -64°	5.11